**Calculated bond lengths and angles (isolated molecules, atoms numbered as in the SMILES, hydrogens last)**

**C=C[C@@H](C[C@@H](C=C)C(C)=O)OC(F)(F)F**

bond: length (Å)
- C1=C2: 1.330
- C2-C3: 1.494
- C3-C4: 1.517
- C4-C5: 1.526
- C5-C6: 1.505
- C6=C7: 1.332
- C5-C8: 1.526
- C8-C9: 1.504
- C8=O10: 1.211
- C3-O11: 1.458
- O11-C12: 1.334
- C12-F13: 1.343
- C12-F14: 1.323
- C12-F15: 1.335

angle: value (degrees)
- C1-C2-C3: 123.1
- C2-C3-C4: 112.0
- C2-C3-O11: 109.6
- C4-C3-O11: 105.4
- C3-C4-C5: 112.7
- C4-C5-C6: 111.5
- C4-C5-C8: 110.6
- C6-C5-C8: 107.5
- C5-C6-C7: 124.6
- C5-C8-C9: 116.3
- C5-C8-O10: 121.2
- C9-C8-O10: 122.5
- C3-O11-C12: 116.3
- O11-C12-F13: 112.4

**C=C[C@@H](C[C@@H](C=C)C(C)=O)Oc1ccccc1**

bond: length (Å)
- C1=C2: 1.331
- C2-C3: 1.498
- C3-C4: 1.531
- C4-C5: 1.528
- C5-C6: 1.505
- C6=C7: 1.332
- C5-C8: 1.529
- C8-C9: 1.502
- C8=O10: 1.212
- C3-O11: 1.423
- O11-C12: 1.363
- C12:C13: 1.396
- C13:C14: 1.385
- C14:C15: 1.394
- C15:C16: 1.386
- C16:C17: 1.395
- C17:C12: 1.393

angle: value (degrees)
- C1-C2-C3: 125.2
- C2-C3-C4: 112.0
- C2-C3-O11: 107.9
- C4-C3-O11: 110.7
- C3-C4-C5: 112.7
- C4-C5-C6: 111.0
- C4-C5-C8: 112.1
- C6-C5-C8: 106.4
- C5-C6-C7: 124.2
- C5-C8-C9: 116.1
- C5-C8-O10: 121.3
- C9-C8-O10: 122.5
- C3-O11-C12: 119.1
- O11-C12-C13: 115.0

**C=C[C@@H](C[C@@H](C=C)B(O)O)C(C)C**

bond: length (Å)
- C1=C2: 1.332
- C2-C3: 1.500
- C3-C4: 1.535
- C4-C5: 1.534
- C5-C6: 1.498
- C6=C7: 1.335
- C5-B8: 1.588
- B8-O9: 1.363
- B8-O10: 1.361
- C3-C11: 1.542
- C11-C12: 1.524
- C11-C13: 1.525

angle: value (degrees)
- C1-C2-C3: 124.6
- C2-C3-C4: 108.9
- C2-C3-C11: 112.5
- C4-C3-C11: 113.1
- C3-C4-C5: 114.7
- C4-C5-C6: 112.0
- C4-C5-B8: 112.3
- C6-C5-B8: 110.9
- C5-C6-C7: 125.5
- C5-B8-O9: 122.5
- C5-B8-O10: 119.1
- O9-B8-O10: 118.5
- C3-C11-C12: 111.0
- C3-C11-C13: 113.3

**C=C[C@H](C[C@@H](C=C)C(C)C)C(=C)C**

bond: length (Å)
- C1=C2: 1.332
- C2-C3: 1.503
- C3-C4: 1.537
- C4-C5: 1.532
- C5-C6: 1.500
- C6=C7: 1.333
- C5-C8: 1.543
- C8-C9: 1.525
- C8-C10: 1.523
- C3-C11: 1.514
- C11=C12: 1.335
- C11-C13: 1.501

angle: value (degrees)
- C1-C2-C3: 124.2
- C2-C3-C4: 110.6
- C2-C3-C11: 111.2
- C4-C3-C11: 111.2
- C3-C4-C5: 113.1
- C4-C5-C6: 110.4
- C4-C5-C8: 111.5
- C6-C5-C8: 112.7
- C5-C6-C7: 124.5
- C5-C8-C9: 113.5
- C5-C8-C10: 111.1
- C9-C8-C10: 110.3
- C3-C11-C12: 120.6
- C3-C11-C13: 117.9

**C=C[C@@H](C[C@@H](C=C)C(=C)C)C(C)C**

bond: length (Å)
- C1=C2: 1.333
- C2-C3: 1.500
- C3-C4: 1.532
- C4-C5: 1.528
- C5-C6: 1.508
- C6=C7: 1.333
- C5-C8: 1.516
- C8=C9: 1.335
- C8-C10: 1.500
- C3-C11: 1.543
- C11-C12: 1.526
- C11-C13: 1.523

angle: value (degrees)
- C1-C2-C3: 124.6
- C2-C3-C4: 110.3
- C2-C3-C11: 112.7
- C4-C3-C11: 111.5
- C3-C4-C5: 113.1
- C4-C5-C6: 113.3
- C4-C5-C8: 112.3
- C6-C5-C8: 109.1
- C5-C6-C7: 126.6
- C5-C8-C9: 121.0
- C5-C8-C10: 117.0
- C9-C8-C10: 121.9
- C3-C11-C12: 113.5
- C3-C11-C13: 111.0

**C=C[C@@H](C[C@@H](C=C)C(C)=O)C(C)C**

bond: length (Å)
- C1=C2: 1.333
- C2-C3: 1.500
- C3-C4: 1.532
- C4-C5: 1.527
- C5-C6: 1.503
- C6=C7: 1.332
- C5-C8: 1.527
- C8-C9: 1.503
- C8=O10: 1.211
- C3-C11: 1.543
- C11-C12: 1.524
- C11-C13: 1.525

angle: value (degrees)
- C1-C2-C3: 124.6
- C2-C3-C4: 110.6
- C2-C3-C11: 112.7
- C4-C3-C11: 111.3
- C3-C4-C5: 113.3
- C4-C5-C6: 111.3
- C4-C5-C8: 111.4
- C6-C5-C8: 106.9
- C5-C6-C7: 124.4
- C5-C8-C9: 116.2
- C5-C8-O10: 121.3
- C9-C8-O10: 122.4
- C3-C11-C12: 110.9
- C3-C11-C13: 113.6